## Computed bond strengths (gas phase, 298.15 K, ±0.02 eV)

### CCC(O)=CC(F)(F)F

bond	radicals formed	bond dissociation enthalpy (eV)
C-C	[CH3] (methyl radical) + [CH2]C(O)=CC(F)(F)F	3.459
C-H	C[CH]C(O)=CC(F)(F)F + [H] (hydrogen atom)	3.885
O-H	CCC([O])=CC(F)(F)F + [H] (hydrogen atom)	3.914
C-H	[CH2]CC(O)=CC(F)(F)F + [H] (hydrogen atom)	4.426
C-C	[CH2]C (ethyl radical) + O[C]=CC(F)(F)F	4.502
C-O	CC[C]=CC(F)(F)F + [OH] (hydroxyl radical)	4.824
C-C	[CH]=C(O)CC + F[C](F)F	4.887
C-H	CCC(O)=[C]C(F)(F)F + [H] (hydrogen atom)	5.033
C-F	CCC(O)=C[C](F)F + [F] (fluorine atom)	5.146

### O=C(O)CC(=O)OCO

bond	radicals formed	bond dissociation enthalpy (eV)
C-C	O=[C]O + [CH2]C(=O)OCO	3.733
C-C	[CH2]C(=O)O + O=[C]OCO	3.810
C-H	O=C(O)[CH]C(=O)OCO + [H] (hydrogen atom)	4.054
C-O	[O]C(=O)CC(=O)O + [CH2]O	4.106
C-H	O=C(O)CC(=O)O[CH]O + [H] (hydrogen atom)	4.285
C-O	O=[C]CC(=O)O + [O]CO	4.312
C-O	[CH2]OC(=O)CC(=O)O + [OH] (hydroxyl radical)	4.384
O-H	[O]COC(=O)CC(=O)O + [H] (hydrogen atom)	4.661
C-O	O=[C]CC(=O)OCO + [OH] (hydroxyl radical)	4.740
O-H	[O]C(=O)CC(=O)OCO + [H] (hydrogen atom)	4.812

### C#CC1CNCS1

bond	radicals formed	bond dissociation enthalpy (eV)
C-H	C#C[C]1CNCS1 + [H] (hydrogen atom)	3.527
C-H	C#CC1CN[CH]S1 + [H] (hydrogen atom)	3.982
N-H	C#CC1C[N]CS1 + [H] (hydrogen atom)	4.120
C-H	C#CC1[CH]NCS1 + [H] (hydrogen atom)	4.153
C-C	[C]#C + [CH]1CNCS1	5.006
C-H	[C]#CC1CNCS1 + [H] (hydrogen atom)	5.703